# Bond strengths (computed, isolated molecules, 298.15 K, ±0.5 kcal/mol)

## 2-hydroxymethylpyridine (OCc1ccccn1)

bond	radicals formed	bond dissociation enthalpy (kcal/mol)
C-H	OCc1cc[c]cn1 + hydrogen atom ([H])	114.0
C-H	OCc1[c]cccn1 + hydrogen atom ([H])	113.2
C-H	OCc1c[c]ccn1 + hydrogen atom ([H])	112.3
C-H	OCc1ccc[c]n1 + hydrogen atom ([H])	108.4
O-H	[O]Cc1ccccn1 + hydrogen atom ([H])	106.4
C-C	[CH2]O + [c]1ccccn1	97.8
C-O	hydroxyl radical ([OH]) + [CH2]c1ccccn1	84.8
C-H	O[CH]c1ccccn1 + hydrogen atom ([H])	79.6

## 3-hydroxymethylpyridine (OCc1cccnc1)

bond	radicals formed	bond dissociation enthalpy (kcal/mol)
C-H	OCc1c[c]cnc1 + hydrogen atom ([H])	113.1
C-H	OCc1[c]ccnc1 + hydrogen atom ([H])	112.5
C-H	OCc1cc[c]nc1 + hydrogen atom ([H])	107.4
C-H	OCc1[c]nccc1 + hydrogen atom ([H])	106.9
O-H	[O]Cc1cccnc1 + hydrogen atom ([H])	105.4
C-C	[CH2]O + [c]1cccnc1	99.5
C-H	O[CH]c1cccnc1 + hydrogen atom ([H])	83.0
C-O	hydroxyl radical ([OH]) + [CH2]c1cccnc1	81.4

## OCc1cccnc1Br

bond	radicals formed	bond dissociation enthalpy (kcal/mol)
C-H	OCc1c[c]cnc1Br + hydrogen atom ([H])	113.8
C-H	OCc1[c]ccnc1Br + hydrogen atom ([H])	112.5
C-H	OCc1cc[c]nc1Br + hydrogen atom ([H])	108.8
O-H	[O]Cc1cccnc1Br + hydrogen atom ([H])	105.0
C-C	[CH2]O + Brc1[c]cccn1	101.6
C-H	O[CH]c1cccnc1Br + hydrogen atom ([H])	82.9
C-O	hydroxyl radical ([OH]) + [CH2]c1cccnc1Br	82.1
C-Br	OCc1[c]nccc1 + bromine atom ([Br])	78.0